Bond dissociation enthalpy by substituent, calculated (isolated molecules, 298.15 K, from a machine-learned potential, ±2 kJ/mol):

substituent    molecule             product                       bond dissociation enthalpy (kJ/mol)
phenyl         CC(=O)NCCCCc1ccccc1  CC(=O)NCCC[CH]c1ccccc1 + [H]  365.6
mercapto       CC(=O)NCCCCS         CC(=O)NCCC[CH]S + [H]         391.6
carbamoyl      CC(=O)NCCCCC(N)=O    CC(=O)NCCC[CH]C(N)=O + [H]    388.9
fluoro         CC(=O)NCCCCF         CC(=O)NCCC[CH]F + [H]         417.9
tert-butyl     CC(=O)NCCCCC(C)(C)C  CC(=O)NCCC[CH]C(C)(C)C + [H]  416.1
dimethylamino  CC(=O)NCCCCN(C)C     CC(=O)NCCC[CH]N(C)C + [H]     390.7
acetoxy        CC(=O)NCCCCOC(C)=O   CC(=O)NCCC[CH]OC(C)=O + [H]   421.6
isopropyl      CC(=O)NCCCCC(C)C     CC(=O)NCCC[CH]C(C)C + [H]     413.6